Conformers, calculated (isolated molecules, atoms numbered as in the SMILES, hydrogens last, machine-learned potential, ±0.4 kJ/mol)

OB(O)C/C=C/c1ccc(Cl)cc1:

| conformer | shape | energy above the lowest (kJ/mol) |
| --- | --- | --- |
| 1 | H14-O1-B2-O3 -1°; O1-B2-O3-H15 -180°; O1-B2-C4-C5 155°; B2-C4-C5-C6 99°; C5-C6-C7-C8 14° | 0.0 |
| 2 | H14-O1-B2-O3 180°; O1-B2-O3-H15 180°; O1-B2-C4-C5 -22°; B2-C4-C5-C6 95°; C5-C6-C7-C8 -170° | 9.3 |
| 3 | H14-O1-B2-O3 -180°; O1-B2-O3-H15 179°; O1-B2-C4-C5 -25°; B2-C4-C5-C6 98°; C5-C6-C7-C8 -165° | 9.3 |
| 4 | H14-O1-B2-O3 0°; O1-B2-O3-H15 1°; O1-B2-C4-C5 30°; B2-C4-C5-C6 122°; C5-C6-C7-C8 -5° | 16.4 |

C[Si](C)(C)OC[C@@H](OCC1CCCCC1)[C@@H]1CCCO1:

| conformer | shape | energy above the lowest (kJ/mol) |
| --- | --- | --- |
| 1 | C1-Si2-O5-C6 -102°; Si2-O5-C6-C7 90°; O5-C6-C7-O8 -62°; C6-C7-O8-C9 -103°; C7-O8-C9-C10 -81°; C9 on C10 equatorial | 0.0 |
| 2 | C1-Si2-O5-C6 -80°; Si2-O5-C6-C7 -138°; O5-C6-C7-O8 66°; C6-C7-O8-C9 -140°; C7-O8-C9-C10 172°; C9 on C10 equatorial | 1.7 |
| 3 | C1-Si2-O5-C6 150°; Si2-O5-C6-C7 81°; O5-C6-C7-O8 -71°; C6-C7-O8-C9 -88°; C7-O8-C9-C10 -164°; C9 on C10 equatorial | 2.8 |
| 4 | C1-Si2-O5-C6 65°; Si2-O5-C6-C7 -164°; O5-C6-C7-O8 175°; C6-C7-O8-C9 -87°; C7-O8-C9-C10 -169°; C9 on C10 equatorial | 5.2 |
| 5 | C1-Si2-O5-C6 61°; Si2-O5-C6-C7 174°; O5-C6-C7-O8 179°; C6-C7-O8-C9 -156°; C7-O8-C9-C10 169°; C9 on C10 axial | 9.1 |

NC(=O)[C@@H]1CC[C@@H](CF)C1=O:

| conformer | shape | energy above the lowest (kJ/mol) |
| --- | --- | --- |
| 1 | H12-N1-C2-O3 162°; N1-C2-C4-C5 169°; C6-C7-C8-F9 55°; hydrogen bond N1-H···O11 2.08 Å | 0.0 |
| 2 | H12-N1-C2-O3 162°; N1-C2-C4-C5 172°; C6-C7-C8-F9 -64°; hydrogen bond N1-H···O11 2.11 Å | 2.6 |
| 3 | H12-N1-C2-O3 10°; N1-C2-C4-C5 177°; C6-C7-C8-F9 55°; hydrogen bond N1-H···O11 2.28 Å | 4.1 |
| 4 | H12-N1-C2-O3 9°; N1-C2-C4-C5 175°; C6-C7-C8-F9 -66°; hydrogen bond N1-H···O11 2.25 Å | 6.8 |

C#C[C@@](O)(c1ncsc1C(F)F)[C@@H]1CCC[C@H]1SCC(C)(C)C:

| conformer | shape | energy above the lowest (kJ/mol) |
| --- | --- | --- |
| 1 | C2-C3-O4-H25 -150°; C2-C3-C5-N6 87°; S8-C9-C10-F11 -32°; C2-C3-C13-C14 -45°; C16-C17-S18-C19 -134° | 0.0 |
| 2 | C2-C3-O4-H25 121°; C2-C3-C5-N6 -126°; S8-C9-C10-F11 -80°; C2-C3-C13-C14 -177°; C16-C17-S18-C19 -76°; hydrogen bond O4-H···N6 1.97 Å | 1.1 |
| 3 | C2-C3-O4-H25 38°; C2-C3-C5-N6 61°; S8-C9-C10-F11 10°; C2-C3-C13-C14 -179°; C16-C17-S18-C19 -71° | 1.4 |
| 4 | C2-C3-O4-H25 118°; C2-C3-C5-N6 -124°; S8-C9-C10-F11 41°; C2-C3-C13-C14 176°; C16-C17-S18-C19 58°; hydrogen bond O4-H···N6 1.97 Å | 1.9 |
| 5 | C2-C3-O4-H25 49°; C2-C3-C5-N6 31°; S8-C9-C10-F11 32°; C2-C3-C13-C14 63°; C16-C17-S18-C19 -164° | 3.2 |